**Computed bond dissociation enthalpy by substituent (isolated molecules, 298.15 K, machine-learned potential, ±0.5 kcal/mol)**

substituent: molecule | product | bond dissociation enthalpy (kcal/mol)
- 2-hydroxyethyl: COCCC(=O)C(O)CCO | [CH2]COC + O=[C]C(O)CCO | 87.0
- H: COCCC(=O)CO | [CH2]COC + O=[C]CO | 87.9
- chloromethyl: COCCC(=O)C(O)CCl | [CH2]COC + O=[C]C(O)CCl | 88.2
- fluoromethyl: COCCC(=O)C(O)CF | [CH2]COC + O=[C]C(O)CF | 88.3
- 2-furyl: COCCC(=O)C(O)c1ccco1 | [CH2]COC + O=[C]C(O)c1ccco1 | 88.4
- propynyl: CC#CC(O)C(=O)CCOC | CC#CC(O)[C]=O + [CH2]COC | 88.7

- vinyl: C=CCC(C)Cl | C=C[CH]C(C)Cl + [H] | 86.2
- ethynyl: C#CCC(C)Cl | C#C[CH]C(C)Cl + [H] | 90.0
- amino: CC(Cl)CN | CC(Cl)[CH]N + [H] | 90.1
- formyl: CC(Cl)CC=O | CC(Cl)[CH]C=O + [H] | 92.1
- acetyl: CC(=O)CC(C)Cl | CC(=O)[CH]C(C)Cl + [H] | 93.3
- mercapto: CC(Cl)CS | CC(Cl)[CH]S + [H] | 93.4
- methoxy: COCC(C)Cl | CO[CH]C(C)Cl + [H] | 93.6
- hydroxy: CC(Cl)CO | CC(Cl)[CH]O + [H] | 94.6
- methoxycarbonyl: COC(=O)CC(C)Cl | COC(=O)[CH]C(C)Cl + [H] | 95.3
- carboxy: CC(Cl)CC(=O)O | CC(Cl)[CH]C(=O)O + [H] | 95.3
- carbamoyl: CC(Cl)CC(N)=O | CC(Cl)[CH]C(N)=O + [H] | 95.5
- acetoxy: CC(=O)OCC(C)Cl | CC(=O)O[CH]C(C)Cl + [H] | 96.8
- chloro: CC(Cl)CCl | CC(Cl)[CH]Cl + [H] | 97.7
- benzyl: CC(Cl)CCc1ccccc1 | CC(Cl)[CH]Cc1ccccc1 + [H] | 98.6
- aminomethyl: CC(Cl)CCN | CC(Cl)[CH]CN + [H] | 98.8
- hydroxymethyl: CC(Cl)CCO | CC(Cl)[CH]CO + [H] | 98.9
- bromo: CC(Cl)CBr | CC(Cl)[CH]Br + [H] | 99.1
- methylsulfonyl: CC(Cl)CS(C)(=O)=O | CC(Cl)[CH]S(C)(=O)=O + [H] | 99.9
- H: CC(C)Cl | [CH2]C(C)Cl + [H] | 101.6
- trifluoromethyl: CC(Cl)CC(F)(F)F | CC(Cl)[CH]C(F)(F)F + [H] | 101.9

- formyl: O=Cc1cccc(C(=O)CCl)c1 | O=Cc1cccc(C(=O)[CH]Cl)c1 + [H] | 89.8
- nitro: O=C(CCl)c1cccc([N+](=O)[O-])c1 | O=C([CH]Cl)c1cccc([N+](=O)[O-])c1 + [H] | 89.9
- acetamido: CC(=O)Nc1cccc(C(=O)CCl)c1 | CC(=O)Nc1cccc(C(=O)[CH]Cl)c1 + [H] | 89.9
- aminomethyl: NCc1cccc(C(=O)CCl)c1 | NCc1cccc(C(=O)[CH]Cl)c1 + [H] | 89.9
- dimethylamino: CN(C)c1cccc(C(=O)CCl)c1 | CN(C)c1cccc(C(=O)[CH]Cl)c1 + [H] | 89.9
- cyano: N#Cc1cccc(C(=O)CCl)c1 | N#Cc1cccc(C(=O)[CH]Cl)c1 + [H] | 90.0
- hydroxy: O=C(CCl)c1cccc(O)c1 | O=C([CH]Cl)c1cccc(O)c1 + [H] | 90.0
- methylthio: CSc1cccc(C(=O)CCl)c1 | CSc1cccc(C(=O)[CH]Cl)c1 + [H] | 90.0
- methoxy: COc1cccc(C(=O)CCl)c1 | COc1cccc(C(=O)[CH]Cl)c1 + [H] | 90.0
- ethynyl: C#Cc1cccc(C(=O)CCl)c1 | C#Cc1cccc(C(=O)[CH]Cl)c1 + [H] | 90.0
- carbamoyl: NC(=O)c1cccc(C(=O)CCl)c1 | NC(=O)c1cccc(C(=O)[CH]Cl)c1 + [H] | 90.0
- amino: Nc1cccc(C(=O)CCl)c1 | Nc1cccc(C(=O)[CH]Cl)c1 + [H] | 90.0
- carboxy: O=C(O)c1cccc(C(=O)CCl)c1 | O=C(O)c1cccc(C(=O)[CH]Cl)c1 + [H] | 90.1
- methyl: Cc1cccc(C(=O)CCl)c1 | Cc1cccc(C(=O)[CH]Cl)c1 + [H] | 90.1
- fluoro: O=C(CCl)c1cccc(F)c1 | O=C([CH]Cl)c1cccc(F)c1 + [H] | 90.1
- methylsulfonyl: CS(=O)(=O)c1cccc(C(=O)CCl)c1 | CS(=O)(=O)c1cccc(C(=O)[CH]Cl)c1 + [H] | 90.1
- H: O=C(CCl)c1ccccc1 | O=C([CH]Cl)c1ccccc1 + [H] | 90.2
- isopropyl: CC(C)c1cccc(C(=O)CCl)c1 | CC(C)c1cccc(C(=O)[CH]Cl)c1 + [H] | 90.2
- mercapto: O=C(CCl)c1cccc(S)c1 | O=C([CH]Cl)c1cccc(S)c1 + [H] | 90.3
- cyclopropyl: O=C(CCl)c1cccc(C2CC2)c1 | O=C([CH]Cl)c1cccc(C2CC2)c1 + [H] | 90.4